## Tautomeric equilibria (computed, gas phase, 298.15 K, ±0.5 kcal/mol)

| tautomer A | tautomer B | ΔH (A to B) (kcal/mol) | ΔG (A to B) (kcal/mol) |
| --- | --- | --- | --- |
| N#CCC(O)=Cc1ccccc1 | N#CCC(=O)Cc1ccccc1 | -7.0 | -7.4 |
| N#CC=C(O)Cc1ccccc1 | N#CCC(=O)Cc1ccccc1 | -3.3 | -3.6 |
| C=C(O)CC(Cl)c1ccncc1 | CC(=O)CC(Cl)c1ccncc1 | -11.2 | -11.6 |
| CC(O)=CC(Cl)c1ccncc1 | CC(=O)CC(Cl)c1ccncc1 | -9.9 | -10.1 |